Computed isomers (gas phase, 298.15 K)

C5H5BrClNO2 (±0.2 kcal/mol):

isomer,relative enthalpy (kcal/mol)
O=C1NC(=O)[C@H](Br)[C@@H]1CCl,0.8
O=C1NC(=O)[C@@H](CCl)[C@@H]1Br,0.0

C12H15NO (±0.6 kcal/mol):

isomer,relative enthalpy (kcal/mol)
CC(=O)CNc1cccc(C2CC2)c1,14.6
CC(=O)c1cccc(NCC2CC2)c1,13.9
CC(C)(C)c1cccc(OCC#N)c1,8.3
CC(C)(C)COc1cccc(C#N)c1,0.0

C10H10N2O4 (±0.7 kcal/mol):

isomer,relative enthalpy (kcal/mol)
N#Cc1ccc(COCOC[N+](=O)[O-])cc1,22.3
CO[C@@H]1C(=O)N[C@H]1c1ccc([N+](=O)[O-])cc1,19.1
C=CN[C@@H](C(=O)O)c1ccc([N+](=O)[O-])cc1,0.9
C=C[C@@H](Nc1ccc([N+](=O)[O-])cc1)C(=O)O,0.0

C3H8N2O (±0.3 kcal/mol):

isomer,relative enthalpy (kcal/mol)
COC/C=N/N,14.7
N[C@@H]1N[C@@H]1CO,0.0

C6H10FNO2 (±0.5 kcal/mol):

isomer,relative enthalpy (kcal/mol)
O=C(O)[C@@H](NF)C1CCC1,67.8
O=C(O)[C@@H](CF)NC1CC1,33.1
C=CCN[C@@H](CF)C(=O)O,28.3
NC(=O)[C@@H]1CCC[C@@H](F)O1,0.0

C16H26N4O2P2 (±0.3 kcal/mol):

isomer,relative enthalpy (kcal/mol)
COC[P@@](COc1nn[nH]n1)[C@@H](CCCc1ccccc1)P(C)C,2.2
COC[P@@](COc1nn[nH]n1)[C@H](CCCc1ccccc1)P(C)C,0.0